Computed bond strengths (isolated molecules, 298.15 K, ±0.5 kcal/mol):

O=[N+]([O-])c1cocc1Cl

bond	radicals formed	bond dissociation enthalpy (kcal/mol)
C-N	O=[N+][O-] + Clc1[c]coc1	74.7
C-Cl	O=[N+]([O-])c1[c]coc1 + chlorine atom, [Cl]	99.2
C-H	O=[N+]([O-])c1[c]occ1Cl + hydrogen atom, [H]	122.4
C-H	O=[N+]([O-])c1co[c]c1Cl + hydrogen atom, [H]	122.5

CC(C)c1ccc2ccc(C(C)(C)C)nc2c1

bond	radicals formed	bond dissociation enthalpy (kcal/mol)
C-C	C[C](C)c1ccc2ccc(C(C)C)cc2n1 + methyl radical, [CH3]	75.3
C-C	methyl radical, [CH3] + C[CH]c1ccc2ccc(C(C)(C)C)nc2c1	75.7
C-H	C[C](C)c1ccc2ccc(C(C)(C)C)nc2c1 + hydrogen atom, [H]	86.2
C-C	CC(C)c1ccc2cc[c]nc2c1 + tert-butyl radical, C[C](C)C	94.7
C-C	isopropyl radical, C[CH]C + CC(C)(C)c1ccc2cc[c]cc2n1	101.2
C-H	[CH2]C(C)c1ccc2ccc(C(C)(C)C)nc2c1 + hydrogen atom, [H]	101.6
C-H	[CH2]C(C)(C)c1ccc2ccc(C(C)C)cc2n1 + hydrogen atom, [H]	101.9
C-H	CC(C)c1ccc2c[c]c(C(C)(C)C)nc2c1 + hydrogen atom, [H]	111.7
C-H	CC(C)c1ccc2[c]cc(C(C)(C)C)nc2c1 + hydrogen atom, [H]	112.0
C-H	CC(C)c1[c]cc2ccc(C(C)(C)C)nc2c1 + hydrogen atom, [H]	112.2
C-H	CC(C)c1c[c]c2ccc(C(C)(C)C)nc2c1 + hydrogen atom, [H]	112.5
C-H	CC(C)c1[c]c2nc(C(C)(C)C)ccc2cc1 + hydrogen atom, [H]	114.6

C=CCC(Br)CCc1ccco1

bond	radicals formed	bond dissociation enthalpy (kcal/mol)
C-Br	C=CC[CH]CCc1ccco1 + bromine atom, [Br]	72.7
C-C	[CH2]C(Br)CC=C + [CH2]c1ccco1	73.8
C-C	allyl radical, [CH2]C=C + Br[CH]CCc1ccco1	75.2
C-H	C=C[CH]C(Br)CCc1ccco1 + hydrogen atom, [H]	84.3
C-H	C=CCC(Br)C[CH]c1ccco1 + hydrogen atom, [H]	85.8
C-C	C=CC[CH]Br + [CH2]Cc1ccco1	91.5
C-H	C=CCC(Br)[CH]Cc1ccco1 + hydrogen atom, [H]	97.0
C-H	C=CC[C](Br)CCc1ccco1 + hydrogen atom, [H]	97.2
C-C	vinyl radical, [CH]=C + [CH2]C(Br)CCc1ccco1	99.2
C-H	C=[C]CC(Br)CCc1ccco1 + hydrogen atom, [H]	108.2
C-H	[CH]=CCC(Br)CCc1ccco1 + hydrogen atom, [H]	111.1
C-C	[CH2]CC(Br)CC=C + [c]1ccco1	113.6
C-H	C=CCC(Br)CCc1cc[c]o1 + hydrogen atom, [H]	119.7
C-H	C=CCC(Br)CCc1c[c]co1 + hydrogen atom, [H]	119.8
C-H	C=CCC(Br)CCc1[c]cco1 + hydrogen atom, [H]	120.3

CC(=O)OC=CC(O)Br

bond	radicals formed	bond dissociation enthalpy (kcal/mol)
C-Br	CC(=O)OC=C[CH]O + bromine atom, [Br]	51.4
C-O	acetyl radical, C[C]=O + [O]C=CC(O)Br	70.8
C-O	CC(=O)OC=C[CH]Br + hydroxyl radical, [OH]	82.1
C-H	CC(=O)OC=C[C](O)Br + hydrogen atom, [H]	83.3
C-C	methyl radical, [CH3] + O=[C]OC=CC(O)Br	96.5
C-H	[CH2]C(=O)OC=CC(O)Br + hydrogen atom, [H]	98.4
C-C	[CH]=COC(C)=O + O[CH]Br	100.9
C-O	CC([O])=O + [CH]=CC(O)Br	100.9
O-H	CC(=O)OC=CC([O])Br + hydrogen atom, [H]	107.2
C-H	CC(=O)O[C]=CC(O)Br + hydrogen atom, [H]	113.0
C-H	CC(=O)OC=[C]C(O)Br + hydrogen atom, [H]	114.1